# Geometry, computed (isolated molecules, Å, at the energy minimum)

12
C3H6N2O
N -1.450 -0.114 0.573
C 0.656 -0.826 -0.297
C -0.314 0.258 0.134
H -0.735 -2.211 0.225
C 0.184 1.660 -0.011
H 1.101 1.789 0.559
N 0.190 -2.080 -0.143
H 0.436 1.859 -1.051
H -2.021 0.688 0.833
H -0.567 2.369 0.329
O 1.754 -0.539 -0.740
H 0.768 -2.853 -0.410
SMILES: CC(=N)C(N)=O

15
C5H9N
H -1.029 0.568 -1.872
H -1.014 0.140 2.288
H 0.607 1.362 0.610
H -1.038 -2.328 0.136
H 1.218 -0.451 -1.800
H -0.316 2.227 -1.543
N -0.655 -1.539 -0.378
H -0.833 -1.625 2.248
C -0.238 1.157 -1.433
H 1.978 1.187 -1.469
C -0.287 -0.619 0.425
C 1.118 0.542 -1.390
H 0.588 -0.570 2.377
C 0.299 0.630 -0.123
C -0.398 -0.683 1.923
SMILES: CC(=N)C1CC1

10
C3H5NO
C 0.261 -0.299 -0.108
H -0.967 0.680 1.330
O -1.808 -0.074 -1.263
H 1.963 -0.730 0.607
H -0.492 -1.536 -1.756
C -0.046 0.864 0.779
H -0.216 1.756 0.177
N 1.303 -1.034 -0.109
C -0.767 -0.671 -1.133
H 0.769 1.044 1.476
SMILES: CC(=N)C=O

19
C6H11NO
C 1.178 -0.708 -0.036
H -0.127 1.528 -0.970
H 3.137 -0.985 0.790
C 0.840 0.561 0.701
O -1.826 -0.204 1.143
N 0.557 -0.984 -1.114
H -0.481 2.256 0.593
H 1.732 1.191 0.731
H 0.884 -1.869 -1.497
H 1.880 -1.938 1.559
H -2.204 0.288 -1.819
C -1.616 0.522 0.195
H 2.489 -2.415 -0.035
H -3.555 0.224 -0.656
C -0.323 1.306 0.077
C 2.236 -1.567 0.597
C -2.620 0.715 -0.906
H 0.603 0.304 1.735
H -2.786 1.777 -1.087
SMILES: CC(=N)CCC(C)=O

15
C4H9NO
H -1.141 2.499 -0.621
C 0.438 -0.603 -0.497
H -0.032 -0.990 -1.406
H 1.435 -0.259 -0.789
H 0.279 1.962 -1.538
H -1.280 1.219 -1.840
H 1.125 -2.542 0.110
O 1.257 -1.298 1.689
H -0.437 -2.079 0.791
C -0.644 1.636 -1.059
C 0.561 -1.713 0.534
N -0.702 0.659 1.201
C -0.347 0.590 -0.023
H -1.220 1.516 1.381
H 0.709 -0.599 2.066
SMILES: CC(=N)CCO

12
C3H7NO
H -0.763 -1.224 1.163
H 0.950 0.282 -1.987
H -0.950 1.449 -1.481
H -0.904 1.824 0.250
C 0.181 -0.682 1.036
H -1.940 0.532 -0.333
N 1.052 -0.246 -1.124
H 1.721 -1.492 0.278
H 0.229 0.064 1.837
C -0.977 1.019 -0.482
C 0.139 0.038 -0.285
O 1.263 -1.563 1.129
SMILES: CC(=N)CO